**Computed reaction thermochemistry (isolated molecules, 298.15 K, machine-learned potential, ±0.03 eV)**

reaction: type | ΔH (eV)
- CC(=O)N=CF + chlorine, ClCl = O=C(CCl)N=CF + hydrogen chloride, Cl: chlorination of a saturated carbon | -1.025
- CC(=O)N=CF + methane, C = ethane, CC + O=CN=CF: exchange of groups with methane | 0.468
- CO[SiH2]C(C)(C)C + methane, C = ethane, CC + CO[SiH2]C(C)C: exchange of groups with methane | 0.182
- CO[SiH2]C(C)(C)C + chlorine, ClCl = CO[SiH2]C(C)(C)CCl + hydrogen chloride, Cl: chlorination of a saturated carbon | -1.265
- CC1NCNCC1C#N + water, O = CC1NCNCC1C(N)=O: addition of water to the C≡N bond | -0.769
- CC1NCNCC1C#N + chlorine, ClCl = CC1(Cl)NCNCC1C#N + hydrogen chloride, Cl: chlorination of a saturated carbon | -1.534
- NCC(O)CO = NC=CCO + water, O: loss of water | 0.390
- NCC(O)CO + chlorine, ClCl = NCC(O)(Cl)CO + hydrogen chloride, Cl: chlorination of a saturated carbon | -1.600
- N#Cn1cccc1 + chlorine, ClCl = N#Cn1cccc1Cl + hydrogen chloride, Cl: chlorination of the aromatic ring | -1.078
- N#Cn1cccc1 + nitric acid, O[N+](=O)[O-] = N#Cn1ccc([N+](=O)[O-])c1 + water, O: nitration of the aromatic ring with nitric acid | -1.149
- CC(C)(C)CCCF + chlorine, ClCl = CC(C)(CCl)CCCF + hydrogen chloride, Cl: chlorination of a saturated carbon | -1.273
- CC(C)(C)CCCF + methane, C = isobutane, CC(C)C + CCCCF: exchange of groups with methane | 0.185
- O=C(O)CCCCO + methylamine, CN = CNC(=O)CCCCO + water, O: condensation of the acid with methylamine | -0.321
- O=C(O)CCCCO = O=CCCCC(=O)O + hydrogen, [H][H]: loss of hydrogen from the alcohol | 0.763
- Clc1ccncn1 + chlorine, ClCl = Clc1cc(Cl)ncn1 + hydrogen chloride, Cl: chlorination of the aromatic ring | -1.295
- Clc1ccncn1 + nitric acid, O[N+](=O)[O-] = O=[N+]([O-])c1cc(Cl)ncn1 + water, O: nitration of the aromatic ring with nitric acid | -1.084
- O=Cc1ccc(O)cc1 + hydrogen peroxide, OO = O=C(O)c1ccc(O)cc1 + water, O: oxidation of the C(=O)-H group with hydrogen peroxide | -3.779
- O=Cc1ccc(O)cc1 + methylamine, CN = CN=Cc1ccc(O)cc1 + water, O: imine formation with methylamine | -0.197
- CCC(=O)C(=O)F + hydrogen cyanide, C#N = CCC(O)(C#N)C(=O)F: addition of hydrogen cyanide to the carbonyl group | -0.535
- CCC(=O)C(=O)F + chlorine, ClCl = CC(Cl)C(=O)C(=O)F + hydrogen chloride, Cl: chlorination of a saturated carbon | -1.127
- OCn1cncn1 + nitric acid, O[N+](=O)[O-] = O=[N+]([O-])c1ncnn1CO + water, O: nitration of the aromatic ring with nitric acid | -0.933
- OCn1cncn1 + nitric acid, O[N+](=O)[O-] = O=[N+]([O-])c1ncn(CO)n1 + water, O: nitration of the aromatic ring with nitric acid | -0.943
- C=CC1CCCC(N)O1 + chlorine, ClCl = C=CC1CC(Cl)CC(N)O1 + hydrogen chloride, Cl: chlorination of a saturated carbon | -1.356
- C=CC1CCCC(N)O1 + hydrogen chloride, Cl = CC(Cl)C1CCCC(N)O1: addition of hydrogen chloride to the C=C bond | -0.777